Geometry, computed (isolated molecules, Å, at the energy minimum):

31
C13H14O4
C -2.484 -1.677 -0.625
H 4.509 0.146 0.775
H 1.342 -3.645 0.840
C 0.058 1.942 1.105
C 2.044 -2.822 0.823
H -1.131 1.949 -1.167
C 1.559 -1.516 0.785
C -1.811 1.940 -0.317
O 2.079 0.857 0.732
C -3.276 3.286 -1.769
C 3.834 -0.697 0.791
H -2.289 -2.390 -1.418
C -2.006 -0.321 -1.047
H -3.549 -1.635 -0.408
C -3.026 2.760 -0.574
H -2.591 3.145 -2.594
C 4.300 -2.001 0.837
O -1.504 -0.054 -2.108
O -2.209 0.579 -0.060
C 2.462 -0.459 0.761
C 3.408 -3.072 0.848
H 0.455 2.354 2.020
H -1.974 -1.977 0.289
H 5.365 -2.184 0.859
O -1.198 2.410 0.841
C 0.777 1.106 0.358
H 0.451 0.637 -0.561
H -3.701 2.883 0.264
H 0.497 -1.324 0.793
H -4.169 3.864 -1.953
H 3.776 -4.087 0.878
SMILES: C=C[C@@H](O/C=C/Oc1ccccc1)OC(C)=O